# Conformers (calculated, gas phase, atoms numbered as in the SMILES, hydrogens last, ±0.1 kcal/mol)

## C[C@H]([SiH3])C=O

conformer: shape | energy above the lowest (kcal/mol)
1: C1-C2-C4-O5 15° | 0.00
2: C1-C2-C4-O5 -146° | 0.98

## CC[C@H](C=O)C(N)=O

1: C1-C2-C3-C4 69°; C2-C3-C4-O5 -119°; C2-C3-C6-N7 119°; C3-C6-N7-H16 3°; hydrogen bond N7-H···O5 1.95 Å | 0.00
2: C1-C2-C3-C4 66°; C2-C3-C4-O5 -149°; C2-C3-C6-N7 155°; C3-C6-N7-H16 -15°; hydrogen bond N7-H···O5 1.95 Å | 0.14
3: C1-C2-C3-C4 -163°; C2-C3-C4-O5 172°; C2-C3-C6-N7 -172°; C3-C6-N7-H16 -20°; hydrogen bond N7-H···O5 2.21 Å | 0.37
4: C1-C2-C3-C4 -171°; C2-C3-C4-O5 -95°; C2-C3-C6-N7 81°; C3-C6-N7-H16 175°; hydrogen bond N7-H···O5 2.02 Å | 0.39
5: C1-C2-C3-C4 -68°; C2-C3-C4-O5 167°; C2-C3-C6-N7 -177°; C3-C6-N7-H16 -172°; hydrogen bond N7-H···O5 2.21 Å | 0.55

## CC[C@H](C=O)CC(=O)O

1: C1-C2-C3-C4 67°; C2-C3-C4-O5 -119°; C2-C3-C6-C7 -167°; C3-C6-C7-O8 14°; C6-C7-O9-H19 -179° | 0.00
2: C1-C2-C3-C4 67°; C2-C3-C4-O5 -128°; C2-C3-C6-C7 -67°; C3-C6-C7-O8 -16°; C6-C7-O9-H19 178° | 0.32
3: C1-C2-C3-C4 -60°; C2-C3-C4-O5 -96°; C2-C3-C6-C7 -174°; C3-C6-C7-O8 8°; C6-C7-O9-H19 -180° | 0.56
4: C1-C2-C3-C4 -69°; C2-C3-C4-O5 -123°; C2-C3-C6-C7 -73°; C3-C6-C7-O8 -12°; C6-C7-O9-H19 178° | 0.90
5: C1-C2-C3-C4 -173°; C2-C3-C4-O5 -146°; C2-C3-C6-C7 63°; C3-C6-C7-O8 -3°; C6-C7-O9-H19 -179° | 0.92

## CC[C@H](C=O)CC(C)(C)C

1: C1-C2-C3-C4 -63°; C2-C3-C4-O5 107°; C2-C3-C6-C7 -160°; C3-C6-C7-C8 -177° | 0.00
2: C1-C2-C3-C4 -163°; C2-C3-C4-O5 -110°; C2-C3-C6-C7 -149°; C3-C6-C7-C8 -55° | 0.12
3: C1-C2-C3-C4 68°; C2-C3-C4-O5 -114°; C2-C3-C6-C7 -147°; C3-C6-C7-C8 -55° | 0.22
4: C1-C2-C3-C4 -57°; C2-C3-C4-O5 -80°; C2-C3-C6-C7 -158°; C3-C6-C7-C8 -54° | 0.84
5: C1-C2-C3-C4 -67°; C2-C3-C4-O5 117°; C2-C3-C6-C7 -102°; C3-C6-C7-C8 56° | 1.24